Enthalpies of isomers (computed, gas phase, 298.15 K)

**C5H9NO4 (±0.2 kcal/mol)**

isomer: relative enthalpy (kcal/mol)
N[C@@](O)(CC(=O)O)[C@@H]1CO1: 0.0
N[C@@](O)(CC(=O)O)[C@H]1CO1: 0.6

**C8H16O (±0.19 kcal/mol)**

CO[C@@H]1C[C@H]1C(C)(C)C: 0.0
CO[C@@H]1C[C@@H]1C(C)(C)C: 1.8

**C7H9ClO (±0.19 kcal/mol)**

O=C[C@@H](Cl)/C=C/C1CC1: 0.0
O=C[C@@H](Cl)/C=C\C1CC1: 1.3

**C7H9NO3 (±0.2 kcal/mol)**

C=CCC(=O)/N=C\C(=O)OC: 0.0
C=CCC(=O)/N=C/C(=O)OC: 0.8

**C12H14O3 (±0.7 kcal/mol)**

COc1ccc(C[C@@H](C=O)CC=O)cc1: 0.0
O=CC[C@@H](COc1ccccc1)[C@@H]1CO1: 21.7

**C11H10F3NO2 (±0.3 kcal/mol)**

O=C1N[C@@H](CO)[C@@H]1c1ccc(C(F)(F)F)cc1: 0.0
O=C1N[C@@H](CO)[C@H]1c1ccc(C(F)(F)F)cc1: 0.4

**C7H11ClO (±0.4 kcal/mol)**

CC(=O)[C@@H]1CCC[C@H]1Cl: 0.0
O[C@@H]1C=CCC[C@H]1CCl: 12.0
C=CC[C@@H](C=O)CCCl: 23.1
C=C[C@@H](Cl)O/C=C/CC: 39.0

**C11H13NS (±0.6 kcal/mol)**

CC(C)c1ccc2c(S)c[nH]c2c1: 0.0
CC(C)c1c[nH]c2cc(S)ccc12: 0.7
CSc1c(C#N)cccc1C(C)C: 11.0
c1cnc2c(c1)C[C@@H]1SC[C@@H]1CC2: 17.3
C=Cc1cc(C2CC2)cc(SC)n1: 35.9
C#Cc1c(SC)cccc1N(C)C: 57.7